Bond strengths (computed, gas phase, 298.15 K, ±0.6 kcal/mol)

C#CCC(=O)CC(C)(C)C

bond: radicals formed; bond dissociation enthalpy (kcal/mol)
- C-H: [C]#CCC(=O)CC(C)(C)C + [H]; 133.6
- C-C: [C]#C + [CH2]C(=O)CC(C)(C)C; 117.9
- C-H: C#CCC(=O)CC([CH2])(C)C + [H]; 102.2
- C-H: C#CCC(=O)[CH]C(C)(C)C + [H]; 91.8
- C-C: C#CCC(=O)C[C](C)C + [CH3]; 86.1
- C-H: C#C[CH]C(=O)CC(C)(C)C + [H]; 85.4
- C-C: C#CC[C]=O + [CH2]C(C)(C)C; 84.8
- C-C: C#CCC([CH2])=O + C[C](C)C; 80.0
- C-C: C#C[CH2] + CC(C)(C)C[C]=O; 70.4

C=CCC1CCC(c2cccs2)C1

- C-H: C=CCC1CCC(c2cc[c]s2)C1 + [H]; 117.3
- C-H: C=CCC1CCC(c2[c]ccs2)C1 + [H]; 115.3
- C-H: C=CCC1CCC(c2c[c]cs2)C1 + [H]; 115.1
- C-H: [CH]=CCC1CCC(c2cccs2)C1 + [H]; 111.1
- C-H: C=[C]CC1CCC(c2cccs2)C1 + [H]; 107.7
- C-C: C=CCC1C[CH]CC1 + [c]1cccs1; 104.5
- C-C: [CH]=C + [CH2]C1CCC(c2cccs2)C1; 100.2
- C-H: C=CCC1[CH]CC(c2cccs2)C1 + [H]; 96.8
- C-H: C=CCC1[CH]C(c2cccs2)CC1 + [H]; 96.3
- C-H: C=CCC1C[CH]C(c2cccs2)C1 + [H]; 96.0
- C-H: C=CC[C]1CCC(c2cccs2)C1 + [H]; 94.9
- C-H: C=C[CH]C1CCC(c2cccs2)C1 + [H]; 84.6
- C-H: C=CCC1CC[C](c2cccs2)C1 + [H]; 79.9
- C-C: [CH2]C=C + [CH]1CCC(c2cccs2)C1; 71.3

CC(=O)OC1CCN(C(C)(C)C)C1

- C-H: [CH2]C(C)(C)N1CCC(OC(C)=O)C1 + [H]; 102.1
- C-O: C[C]=O + CC(C)(C)N1CCC([O])C1; 100.2
- C-H: CC(=O)OC1[CH]CN(C(C)(C)C)C1 + [H]; 98.9
- C-H: CC(=O)O[C]1CCN(C(C)(C)C)C1 + [H]; 98.5
- C-H: [CH2]C(=O)OC1CCN(C(C)(C)C)C1 + [H]; 98.4
- C-C: [CH3] + CC(C)(C)N1CCC(O[C]=O)C1; 94.0
- C-H: CC(=O)OC1C[CH]N(C(C)(C)C)C1 + [H]; 90.1
- C-O: CC([O])=O + CC(C)(C)N1C[CH]CC1; 88.8
- C-H: CC(=O)OC1[CH]N(C(C)(C)C)CC1 + [H]; 87.1
- C-C: C[C](C)N1CCC(OC(C)=O)C1 + [CH3]; 80.4
- C-N: CC(=O)OC1CC[N]C1 + C[C](C)C; 74.8

CC(C)(C)C1COC(=O)C1

- C-H: [CH2]C(C)(C)C1COC(=O)C1 + [H]; 101.5
- C-H: CC(C)(C)[C]1COC(=O)C1 + [H]; 96.3
- C-H: CC(C)(C)C1[CH]OC(=O)C1 + [H]; 96.2
- C-H: CC(C)(C)C1[CH]C(=O)OC1 + [H]; 94.6
- C-C: [CH3] + C[C](C)C1COC(=O)C1; 86.7
- C-C: C[C](C)C + O=C1C[CH]CO1; 84.4

N#Cc1ccc(C2NC(=O)NC2=O)cc1

- C-C: [C]#N + O=C1NC(=O)C(c2cc[c]cc2)N1; 133.4
- N-H: N#Cc1ccc(C2NC(=O)[N]C2=O)cc1 + [H]; 120.3
- C-H: N#Cc1[c]cc(C2NC(=O)NC2=O)cc1 + [H]; 114.7
- C-H: N#Cc1c[c]c(C2NC(=O)NC2=O)cc1 + [H]; 114.1
- N-H: N#Cc1ccc(C2[N]C(=O)NC2=O)cc1 + [H]; 108.0
- C-C: N#Cc1cc[c]cc1 + O=C1[CH]NC(=O)N1; 87.9
- C-H: N#Cc1ccc([C]2NC(=O)NC2=O)cc1 + [H]; 75.1

CS(=O)C=CC(O)c1ccc(N)cc1

- C-H: CS(=O)C=CC(O)c1c[c]c(N)cc1 + [H]; 113.2
- C-H: CS(=O)C=CC(O)c1[c]cc(N)cc1 + [H]; 112.8
- C-H: CS(=O)C=[C]C(O)c1ccc(N)cc1 + [H]; 112.1
- C-H: CS(=O)[C]=CC(O)c1ccc(N)cc1 + [H]; 108.0
- O-H: CS(=O)C=CC([O])c1ccc(N)cc1 + [H]; 106.2
- C-N: CS(=O)C=CC(O)c1cc[c]cc1 + [NH2]; 104.8
- C-H: [CH2]S(=O)C=CC(O)c1ccc(N)cc1 + [H]; 102.2
- N-H: CS(=O)C=CC(O)c1ccc([NH])cc1 + [H]; 91.4
- C-C: [CH]=CS(C)=O + Nc1ccc([CH]O)cc1; 87.1
- C-C: CS(=O)C=C[CH]O + Nc1cc[c]cc1; 85.1
- C-O: CS(=O)C=C[CH]c1ccc(N)cc1 + [OH]; 75.9
- C-H: CS(=O)C=C[C](O)c1ccc(N)cc1 + [H]; 73.1
- C-S: C[S]=O + [CH]=CC(O)c1ccc(N)cc1; 66.7
- C-S: [CH3] + Nc1ccc(C(O)C=C[S]=O)cc1; 51.1

CC(C)(C)C(N)C(=O)NCC(N)=O

- N-H: CC(C)(C)C(N)C(=O)NCC([NH])=O + [H]; 114.4
- N-H: CC(C)(C)C(N)C(=O)[N]CC(N)=O + [H]; 110.0
- C-N: CC(C)(C)C(N)C(=O)NC[C]=O + [NH2]; 101.6
- C-H: [CH2]C(C)(C)C(N)C(=O)NCC(N)=O + [H]; 101.2
- N-H: CC(C)(C)C([NH])C(=O)NCC(N)=O + [H]; 100.2
- C-N: CC(C)(C)C(N)[C]=O + [NH]CC(N)=O; 97.1
- C-N: CC(C)(C)C(N)C([NH])=O + [CH2]C(N)=O; 96.0
- C-H: CC(C)(C)[C](N)C(=O)NCC(N)=O + [H]; 85.9
- C-H: CC(C)(C)C(N)C(=O)N[CH]C(N)=O + [H]; 85.7
- C-C: [CH3] + C[C](C)C(N)C(=O)NCC(N)=O; 85.1
- C-C: CC(C)(C)[CH]N + NC(=O)CN[C]=O; 83.7
- C-N: CC(C)(C)[CH]C(=O)NCC(N)=O + [NH2]; 82.5
- C-C: [CH2]NC(=O)C(N)C(C)(C)C + N[C]=O; 82.4
- C-C: C[C](C)C + N[CH]C(=O)NCC(N)=O; 73.4

CS(=O)(=O)CNC(=O)C(N)F

- N-H: CS(=O)(=O)C[N]C(=O)C(N)F + [H]; 110.0
- C-H: [CH2]S(=O)(=O)CNC(=O)C(N)F + [H]; 104.7
- N-H: CS(=O)(=O)CNC(=O)C([NH])F + [H]; 103.3
- C-F: CS(=O)(=O)CNC(=O)[CH]N + [F]; 102.8
- C-N: [CH2]S(C)(=O)=O + [NH]C(=O)C(N)F; 100.8
- C-N: CS(=O)(=O)C[NH] + NC(F)[C]=O; 99.9
- C-H: CS(=O)(=O)[CH]NC(=O)C(N)F + [H]; 94.0
- C-N: CS(=O)(=O)CNC(=O)[CH]F + [NH2]; 88.5
- C-H: CS(=O)(=O)CNC(=O)[C](N)F + [H]; 87.7
- C-C: CS(=O)(=O)CN[C]=O + N[CH]F; 87.4
- C-S: [CH3] + NC(F)C(=O)NC[S](=O)=O; 72.3
- C-S: C[S](=O)=O + [CH2]NC(=O)C(N)F; 65.6